# Computed bond dissociation enthalpy by substituent (isolated molecules, 298.15 K, from a machine-learned potential, ±0.5 kcal/mol)

substituent	molecule	product	bond dissociation enthalpy (kcal/mol)
bromo	OCCCBr	[CH2]O + [CH2]CBr	85.2
tert-butyl	CC(C)(C)CCCO	[CH2]CC(C)(C)C + [CH2]O	85.5
mercapto	OCCCS	[CH2]O + [CH2]CS	85.7
H	1-propanol (CCCO)	[CH2]C + [CH2]O	85.8
isopropyl	CC(C)CCCO	[CH2]CC(C)C + [CH2]O	85.9
ethyl	CCCCCO	[CH2]CCC + [CH2]O	86.0
methyl	1-butanol (CCCCO)	[CH2]CC + [CH2]O	86.1
cyclopropyl	OCCCC1CC1	[CH2]O + [CH2]CC1CC1	86.3
benzyl	OCCCCc1ccccc1	[CH2]O + [CH2]CCc1ccccc1	86.5
propargyl	C#CCCCCO	C#CCC[CH2] + [CH2]O	86.8
methylthio	CSCCCO	[CH2]CSC + [CH2]O	86.9
formyl	O=CCCCO	[CH2]CC=O + [CH2]O	87.0
chloro	OCCCCl	[CH2]O + [CH2]CCl	87.0
2-hydroxyethyl	OCCCCCO	[CH2]O + [CH2]CCCO	87.0
vinyl	C=CCCCO	[CH2]CC=C + [CH2]O	87.0
phenyl	OCCCc1ccccc1	[CH2]O + [CH2]Cc1ccccc1	87.2
2-thienyl	OCCCc1cccs1	[CH2]O + [CH2]Cc1cccs1	87.6
trifluoromethyl	OCCCC(F)(F)F	[CH2]O + [CH2]CC(F)(F)F	87.7
4-(trifluoromethyl)phenyl	OCCCc1ccc(C(F)(F)F)cc1	[CH2]O + [CH2]Cc1ccc(C(F)(F)F)cc1	87.7
carboxy	O=C(O)CCCO	[CH2]CC(=O)O + [CH2]O	87.7
4-nitrophenyl	O=[N+]([O-])c1ccc(CCCO)cc1	[CH2]Cc1ccc([N+](=O)[O-])cc1 + [CH2]O	87.8
methoxycarbonyl	COC(=O)CCCO	[CH2]CC(=O)OC + [CH2]O	87.9
methylsulfonyl	CS(=O)(=O)CCCO	[CH2]CS(C)(=O)=O + [CH2]O	87.9
fluoro	OCCCF	[CH2]O + [CH2]CF	87.9
acetyl	CC(=O)CCCO	[CH2]CC(C)=O + [CH2]O	88.0
propynyl	CC#CCCCO	[CH2]CC#CC + [CH2]O	88.1
hydroxymethyl	OCCCCO	[CH2]O + [CH2]CCO	88.1
hydroxy	OCCCO	[CH2]O + [CH2]CO	88.2
carboxymethyl	O=C(O)CCCCO	[CH2]CCC(=O)O + [CH2]O	88.4
acetamido	CC(=O)NCCCO	[CH2]CNC(C)=O + [CH2]O	88.5
carbamoyl	NC(=O)CCCO	[CH2]CC(N)=O + [CH2]O	88.6
phenoxy	OCCCOc1ccccc1	[CH2]O + [CH2]COc1ccccc1	88.6
nitro	O=[N+]([O-])CCCO	[CH2]C[N+](=O)[O-] + [CH2]O	88.6
cyano	N#CCCCO	[CH2]CC#N + [CH2]O	88.8
methylsulfinyl	CS(=O)CCCO	[CH2]CS(C)=O + [CH2]O	88.9
methoxy	COCCCO	[CH2]COC + [CH2]O	89.0
aminomethyl	NCCCCO	[CH2]CCN + [CH2]O	89.4
amino	NCCCO	[CH2]CN + [CH2]O	89.5
dimethylamino	CN(C)CCCO	[CH2]CN(C)C + [CH2]O	89.5
acetoxy	CC(=O)OCCCO	[CH2]COC(C)=O + [CH2]O	90.6

substituent	molecule	product	bond dissociation enthalpy (kcal/mol)
carbamoyl	N#Cc1ccc(C(N)=O)cc1	N#Cc1c[c]c(C(N)=O)cc1 + [H]	111.5
dimethylamino	CN(C)c1ccc(C#N)cc1	CN(C)c1[c]cc(C#N)cc1 + [H]	111.9
dimethylphosphino	CP(C)c1ccc(C#N)cc1	CP(C)c1[c]cc(C#N)cc1 + [H]	111.9
tert-butyl	CC(C)(C)c1ccc(C#N)cc1	CC(C)(C)c1[c]cc(C#N)cc1 + [H]	112.0
acetyl	CC(=O)c1ccc(C#N)cc1	CC(=O)c1[c]cc(C#N)cc1 + [H]	112.5
isopropyl	CC(C)c1ccc(C#N)cc1	CC(C)c1[c]cc(C#N)cc1 + [H]	112.6
cyclopropyl	(4-cyanophenyl)cyclopropane (N#Cc1ccc(C2CC2)cc1)	N#Cc1c[c]c(C2CC2)cc1 + [H]	112.7
methylthio	CSc1ccc(C#N)cc1	CSc1[c]cc(C#N)cc1 + [H]	112.8
hydroxymethyl	N#Cc1ccc(CO)cc1	N#Cc1c[c]c(CO)cc1 + [H]	113.1
methyl	Cc1ccc(C#N)cc1	Cc1[c]cc(C#N)cc1 + [H]	113.2
phenyl	(4-cyanophenyl)benzene (N#Cc1ccc(-c2ccccc2)cc1)	N#Cc1c[c]c(-c2ccccc2)cc1 + [H]	113.2
ethyl	CCc1ccc(C#N)cc1	CCc1[c]cc(C#N)cc1 + [H]	113.2
methoxy	COc1ccc(C#N)cc1	COc1[c]cc(C#N)cc1 + [H]	113.2
H	benzonitrile (N#Cc1ccccc1)	N#Cc1c[c]ccc1 + [H]	113.4
mercapto	N#Cc1ccc(S)cc1	N#Cc1c[c]c(S)cc1 + [H]	113.5
aminomethyl	N#Cc1ccc(CN)cc1	N#Cc1c[c]c(CN)cc1 + [H]	113.6
vinyl	C=Cc1ccc(C#N)cc1	C=Cc1[c]cc(C#N)cc1 + [H]	113.6
acetoxy	CC(=O)Oc1ccc(C#N)cc1	CC(=O)Oc1[c]cc(C#N)cc1 + [H]	113.7
benzyl	N#Cc1ccc(Cc2ccccc2)cc1	N#Cc1c[c]c(Cc2ccccc2)cc1 + [H]	113.7
acetamido	CC(=O)Nc1ccc(C#N)cc1	CC(=O)Nc1[c]cc(C#N)cc1 + [H]	113.7
chloromethyl	N#Cc1ccc(CCl)cc1	N#Cc1c[c]c(CCl)cc1 + [H]	113.8
amino	N#Cc1ccc(N)cc1	N#Cc1c[c]c(N)cc1 + [H]	113.9
hydroxy	N#Cc1ccc(O)cc1	N#Cc1c[c]c(O)cc1 + [H]	114.0
formyl	N#Cc1ccc(C=O)cc1	N#Cc1c[c]c(C=O)cc1 + [H]	114.0
methoxycarbonyl	COC(=O)c1ccc(C#N)cc1	COC(=O)c1[c]cc(C#N)cc1 + [H]	114.4
ethynyl	(4-cyanophenyl)acetylene (C#Cc1ccc(C#N)cc1)	C#Cc1[c]cc(C#N)cc1 + [H]	114.7
bromo	N#Cc1ccc(Br)cc1	N#Cc1c[c]c(Br)cc1 + [H]	114.7
trifluoromethyl	N#Cc1ccc(C(F)(F)F)cc1	N#Cc1c[c]c(C(F)(F)F)cc1 + [H]	114.9
methylsulfonyl	CS(=O)(=O)c1ccc(C#N)cc1	CS(=O)(=O)c1[c]cc(C#N)cc1 + [H]	115.0
chloro	N#Cc1ccc(Cl)cc1	N#Cc1c[c]c(Cl)cc1 + [H]	115.2
cyano	N#Cc1ccc(C#N)cc1	N#Cc1[c]cc(C#N)cc1 + [H]	115.3
carboxy	N#Cc1ccc(C(=O)O)cc1	N#Cc1c[c]c(C(=O)O)cc1 + [H]	115.7
fluoro	N#Cc1ccc(F)cc1	N#Cc1c[c]c(F)cc1 + [H]	116.0
nitro	N#Cc1ccc([N+](=O)[O-])cc1	N#Cc1c[c]c([N+](=O)[O-])cc1 + [H]	116.3

substituent	molecule	product	bond dissociation enthalpy (kcal/mol)
allyl	C=CCCOC(=O)OCN	C=CCCOC([O])=O + [CH2]N	87.6
vinyl	C=CCOC(=O)OCN	C=CCOC([O])=O + [CH2]N	87.9
H	COC(=O)OCN	COC([O])=O + [CH2]N	88.0
propargyl	C#CCCOC(=O)OCN	C#CCCOC([O])=O + [CH2]N	88.4
4-aminophenyl	NCOC(=O)OCc1ccc(N)cc1	[CH2]N + Nc1ccc(COC([O])=O)cc1	89.1
fluoro	NCOC(=O)OCF	[CH2]N + [O]C(=O)OCF	89.6
methylsulfonyl	CS(=O)(=O)COC(=O)OCN	CS(=O)(=O)COC([O])=O + [CH2]N	90.3